Computed geometry and vibrations (isolated molecules, Å, at the energy minimum)

CC(=O)N[C@@H](C=O)/C=C/c1ccccc1, C12H13NO2:

Harmonic vibrations (cm^-1): 16, 28, 37, 59, 71, 79, 124, 140, 160, 251, 257, 282, 336, 373, 408, 445, 490, 502, 533, 594, 627, 637, 654, 702, 715, 760, 841, 851, 859, 880, 931, 982, 987, 988, 1006, 1006, 1017, 1046, 1052, 1061, 1095, 1115, 1174, 1191, 1201, 1231, 1245, 1263, 1316, 1327, 1338, 1358, 1380, 1405, 1408, 1477, 1484, 1495, 1533, 1535, 1627, 1651, 1701, 1746, 1775, 2975, 3035, 3056, 3132, 3148, 3156, 3165, 3176, 3182, 3191, 3199, 3209, 3611
Zero-point energy: 141.7 kcal/mol
Entropy at 298.15 K (vibrations below 60 cm^-1 counted as 60): 520.7 J/(mol K)
Rotational constants (GHz): 1.068, 0.268, 0.235

28
CC(=O)N[C@@H](C=O)/C=C/c1ccccc1
H -3.0717 -4.1310 1.3166
O 1.2151 -2.5090 3.1245
H 1.9301 4.0821 -3.5594
H -0.8067 1.3306 0.8562
O -2.6355 -1.3792 0.5852
C -2.5055 -3.7704 0.4586
H 3.2347 2.0994 -2.8554
C -0.1742 -1.1048 1.7602
H -0.2177 4.5978 -2.4382
C 1.5605 3.4423 -2.7708
C 0.3564 3.7316 -2.1412
C 0.4679 -0.2998 0.6627
C 0.6057 1.7757 -0.7288
C 2.2928 2.3250 -2.3754
H -1.0547 3.1278 -0.6415
H 1.3124 -0.5025 3.2861
H -0.2657 -3.1921 1.5954
C 1.8227 1.5018 -1.3630
H -0.9651 -0.4982 2.2127
H -1.7064 -4.4776 0.2469
C -0.1136 2.9050 -1.1272
N -0.7258 -2.3488 1.2930
C 0.0514 0.9255 0.3296
C -1.9824 -2.3908 0.7690
C 0.8642 -1.3946 2.8209
H 2.4108 0.6474 -1.0579
H 1.2784 -0.7876 0.1320
H -3.1781 -3.7057 -0.3907

CC(=O)N[C@@H](C=O)/C=C\c1ccccc1, C12H13NO2:

Harmonic vibrations (cm^-1): 35, 40, 55, 64, 76, 92, 119, 151, 169, 231, 265, 318, 378, 400, 414, 465, 492, 500, 552, 612, 627, 644, 671, 715, 730, 752, 779, 816, 871, 883, 952, 988, 996, 1000, 1010, 1016, 1028, 1046, 1051, 1061, 1072, 1105, 1173, 1187, 1206, 1209, 1246, 1260, 1295, 1324, 1344, 1369, 1403, 1407, 1431, 1479, 1481, 1494, 1534, 1544, 1623, 1650, 1692, 1737, 1774, 2983, 3060, 3078, 3140, 3143, 3160, 3164, 3172, 3180, 3187, 3196, 3207, 3614
Zero-point energy: 142.1 kcal/mol
Entropy at 298.15 K (vibrations below 60 cm^-1 counted as 60): 513.7 J/(mol K)
Rotational constants (GHz): 0.979, 0.352, 0.294

28
CC(=O)N[C@@H](C=O)/C=C\c1ccccc1
H -1.2745 0.4038 0.7956
H -3.1350 1.9587 -3.5188
C -1.3815 0.0482 -1.3219
H -1.7454 -0.0789 -3.4339
H 2.2881 0.5025 -1.8387
H 1.5371 -2.3349 3.8680
C 1.9347 -1.3485 3.6356
N 1.9735 -0.8200 1.2681
C -1.6594 0.7604 -0.1514
C -2.4478 1.9049 -0.2029
C 1.2333 -0.8335 2.4053
H 0.8322 0.5615 0.2005
C 0.6200 -1.3662 -0.7101
H 1.1002 -2.3346 -0.7945
C 1.4337 -0.3318 0.0264
C -2.7193 1.6297 -2.5768
H -0.9596 -2.0122 -1.8785
C -0.5589 -1.1776 -1.3135
C -2.9723 2.3474 -1.4125
C 2.5857 0.0562 -0.8775
O 0.0665 -0.4765 2.4219
H -2.6590 2.4460 0.7088
H 1.7041 -0.6901 4.4678
H 3.0121 -1.4233 3.5105
O 3.7442 -0.1331 -0.5971
H -3.5839 3.2380 -1.4464
H 2.9672 -0.9798 1.2945
C -1.9363 0.4833 -2.5287

OC[C@@H](CCl)C(F)(F)F, C4H6ClF3O:

Harmonic vibrations (cm^-1): 48, 69, 139, 172, 232, 254, 293, 329, 356, 409, 534, 571, 612, 695, 791, 799, 905, 958, 989, 1096, 1132, 1143, 1193, 1217, 1251, 1298, 1313, 1354, 1404, 1411, 1438, 1491, 1515, 3056, 3075, 3112, 3134, 3178, 3850
Zero-point energy: 66.9 kcal/mol
Entropy at 298.15 K (vibrations below 60 cm^-1 counted as 60): 402.9 J/(mol K)
Rotational constants (GHz): 1.990, 0.905, 0.744

15
OC[C@@H](CCl)C(F)(F)F
C -0.4206 -0.1605 -0.2764
F -1.7990 1.1071 1.1538
H 1.3950 -1.2265 0.2052
H -0.0549 -2.2562 0.1387
H -1.2923 -0.3204 -0.9141
H -0.3198 1.9588 -0.6668
F -0.0101 0.2791 2.0213
O 1.5773 1.2719 -0.1657
H 0.5213 0.9434 -1.8382
F -1.6722 -1.0049 1.5442
Cl 0.8398 -1.8482 -1.9833
H 1.4412 1.5273 0.7485
C -0.9781 0.0529 1.1144
C 0.4531 -1.4054 -0.3020
C 0.3193 1.0815 -0.7797

FC(F)[C@@H]1CC[C@H]1[SiH3], C5H10F2Si:

Harmonic vibrations (cm^-1): 76, 84, 139, 162, 173, 233, 259, 410, 518, 562, 644, 654, 729, 758, 801, 916, 941, 944, 962, 964, 979, 983, 1035, 1060, 1076, 1130, 1178, 1199, 1214, 1241, 1270, 1282, 1285, 1365, 1406, 1420, 1484, 1507, 2232, 2249, 2253, 3061, 3065, 3076, 3080, 3087, 3123, 3140
Zero-point energy: 87.8 kcal/mol
Entropy at 298.15 K (vibrations below 60 cm^-1 counted as 60): 392.3 J/(mol K)
Rotational constants (GHz): 2.594, 1.172, 0.951

18
FC(F)[C@@H]1CC[C@H]1[SiH3]
H -1.1635 -1.7620 -0.6707
H 2.6915 -0.4234 0.5488
H 1.1015 -0.0974 -1.8697
C 0.0822 -0.1425 -1.4945
Si 1.6074 -0.5453 1.5493
C -1.4705 1.4723 -0.2837
F -1.6816 2.0909 0.9101
H -1.5889 2.2155 -1.0728
H 1.7575 0.5381 2.5415
H 0.5596 -2.1694 -0.6501
H 0.6190 1.5915 -0.1653
F -2.4715 0.5582 -0.4301
C -0.0307 -0.4180 0.6672
H -0.8501 -0.4854 1.3831
H -0.6081 -0.0192 -2.3267
H 1.7337 -1.8528 2.2240
C -0.1604 -1.3562 -0.5699
C -0.1270 0.8050 -0.2905

NC(=O)CC(=O)OC(=O)CCF, C6H8FNO4:

Harmonic vibrations (cm^-1): 20, 28, 40, 64, 73, 119, 141, 241, 256, 300, 388, 396, 417, 478, 498, 560, 570, 591, 680, 698, 713, 854, 887, 902, 936, 967, 1023, 1077, 1098, 1120, 1142, 1187, 1216, 1247, 1291, 1356, 1382, 1405, 1436, 1444, 1456, 1515, 1625, 1774, 1823, 1839, 3062, 3076, 3080, 3127, 3143, 3160, 3581, 3723
Zero-point energy: 93.2 kcal/mol
Entropy at 298.15 K (vibrations below 60 cm^-1 counted as 60): 474.3 J/(mol K)
Rotational constants (GHz): 1.815, 0.438, 0.379

20
NC(=O)CC(=O)OC(=O)CCF
C 1.1618 -0.6465 -0.1960
H 3.2327 -0.6651 -0.5578
O 0.7548 0.5788 -0.6416
C 2.5760 -0.5786 0.3107
H -2.7094 1.8519 -1.8682
C 2.8685 -1.6899 1.2855
H -1.9588 -0.7124 -0.4957
C -1.6242 0.2544 -0.1156
O 0.4868 -1.6317 -0.2686
H 2.5642 -2.6551 0.8875
H -1.2196 0.0811 0.8758
F 2.1499 -1.4648 2.4483
C -2.8575 1.1414 0.0477
O -0.7468 1.3334 -2.0834
O -3.4223 1.1781 1.1217
N -3.2962 1.7859 -1.0555
H -4.0794 2.4032 -0.9429
H 2.7590 0.3939 0.7619
H 3.9251 -1.7070 1.5447
C -0.5645 0.7490 -1.0585

CC(=O)CC[C@@H](O)C#N, C6H9NO2:

Harmonic vibrations (cm^-1): 31, 53, 108, 158, 195, 217, 236, 312, 394, 431, 468, 569, 597, 646, 670, 745, 833, 847, 918, 973, 1012, 1064, 1086, 1145, 1206, 1230, 1272, 1326, 1361, 1390, 1396, 1423, 1455, 1473, 1476, 1487, 1494, 1764, 2281, 3032, 3048, 3054, 3074, 3083, 3108, 3119, 3170, 3632
Zero-point energy: 91.6 kcal/mol
Entropy at 298.15 K (vibrations below 60 cm^-1 counted as 60): 407.5 J/(mol K)
Rotational constants (GHz): 2.393, 1.142, 1.027

18
CC(=O)CC[C@@H](O)C#N
H 1.0631 -1.5762 -0.4252
H -1.8803 0.8150 0.5233
O -0.6922 0.0278 1.6323
H 2.4178 -0.2890 1.7218
C -1.3319 0.8521 -1.3165
H 1.6570 -1.8344 2.0602
H -0.3212 -0.8097 -2.2064
C 0.5805 -0.6046 -0.2973
C -0.3051 1.9220 -1.3786
O -2.2748 1.1057 -0.3147
H 1.3319 0.1328 -0.5973
C -0.6412 -0.5179 -1.2056
C 0.3518 -0.4019 1.1804
H 1.2890 -0.4364 3.0963
C 1.5011 -0.7552 2.0814
H -1.8766 0.8832 -2.2595
N 0.5403 2.7111 -1.4047
H -1.4091 -1.2244 -0.8900